## Bond strengths of NCNC(=O)CCl (computed, isolated molecules, 298.15 K, ±1.8 kJ/mol)

{"bond": "N-H", "radicals_formed": "NC[N]C(=O)CCl + [H]", "bond_dissociation_enthalpy_kj_per_mol": 464}
{"bond": "N-H", "radicals_formed": "[NH]CNC(=O)CCl + [H]", "bond_dissociation_enthalpy_kj_per_mol": 428}
{"bond": "C-N", "radicals_formed": "[NH]CN + O=[C]CCl", "bond_dissociation_enthalpy_kj_per_mol": 414}
{"bond": "C-N", "radicals_formed": "[CH2]N + [NH]C(=O)CCl", "bond_dissociation_enthalpy_kj_per_mol": 400}
{"bond": "C-H", "radicals_formed": "NCNC(=O)[CH]Cl + [H]", "bond_dissociation_enthalpy_kj_per_mol": 390}
{"bond": "C-H", "radicals_formed": "N[CH]NC(=O)CCl + [H]", "bond_dissociation_enthalpy_kj_per_mol": 382}
{"bond": "C-C", "radicals_formed": "NCN[C]=O + [CH2]Cl", "bond_dissociation_enthalpy_kj_per_mol": 358}
{"bond": "C-N", "radicals_formed": "[NH2] + [CH2]NC(=O)CCl", "bond_dissociation_enthalpy_kj_per_mol": 347}
{"bond": "C-Cl", "radicals_formed": "[CH2]C(=O)NCN + [Cl]", "bond_dissociation_enthalpy_kj_per_mol": 336}